Calculated geometry and vibrations (gas phase, Å, at the energy minimum)

NC(=O)C/N=C/c1ccc([N+](=O)[O-])cc1, C9H9N3O3:

Frequencies (harmonic, cm-1): 27, 38, 49, 54, 82, 126, 169, 232, 255, 282, 294, 351, 412, 418, 430, 499, 527, 529, 548, 598, 639, 686, 696, 703, 764, 838, 854, 869, 878, 904, 969, 990, 1006, 1023, 1033, 1076, 1115, 1122, 1132, 1190, 1240, 1249, 1320, 1338, 1346, 1381, 1385, 1410, 1444, 1469, 1534, 1587, 1606, 1650, 1652, 1703, 1775, 3029, 3029, 3085, 3187, 3213, 3236, 3238, 3599, 3744
Zero-point energy: 472 kJ/mol
Entropy at 298.15 K (vibrations below 60 cm^-1 counted as 60): 494.7 J/(mol K)
Rotational constants (GHz): 2.244, 0.198, 0.186

24
NC(=O)C/N=C/c1ccc([N+](=O)[O-])cc1 C9H9N3O3
N 2.169 3.399 0.024
C 2.669 2.972 -1.155
O 3.696 3.388 -1.653
C 1.831 1.922 -1.873
N 0.827 1.320 -1.021
C 0.748 0.051 -1.030
C -0.232 -0.682 -0.215
C -0.219 -2.076 -0.238
C -1.124 -2.806 0.522
C -2.034 -2.110 1.299
N -2.995 -2.871 2.111
O -2.951 -4.090 2.044
O -3.776 -2.236 2.803
C -2.076 -0.722 1.340
C -1.169 -0.010 0.575
H 2.670 4.104 0.532
H 1.320 3.002 0.380
H 2.521 1.199 -2.315
H 1.324 2.447 -2.685
H 1.413 -0.560 -1.649
H 0.505 -2.595 -0.852
H -1.132 -3.884 0.522
H -2.809 -0.230 1.960
H -1.176 1.070 0.575

N/C=N/CC(N)=O, C3H7N3O:

Frequencies (harmonic, cm-1): 54, 72, 174, 280, 320, 345, 404, 423, 533, 552, 567, 630, 690, 884, 982, 1002, 1045, 1109, 1172, 1252, 1301, 1346, 1382, 1417, 1475, 1601, 1638, 1749, 1768, 3017, 3063, 3076, 3594, 3595, 3722, 3742
Zero-point energy: 299 kJ/mol
Entropy at 298.15 K (vibrations below 60 cm^-1 counted as 60): 365.5 J/(mol K)
Rotational constants (GHz): 7.809, 1.277, 1.148

14
N/C=N/CC(N)=O C3H7N3O
N -0.219 -1.564 2.193
C -0.166 -1.306 0.851
N 0.452 -0.306 0.370
C 0.368 -0.124 -1.064
C -0.067 1.276 -1.469
N -0.138 2.167 -0.457
O -0.313 1.542 -2.631
H -0.431 -2.503 2.473
H 0.455 -1.081 2.760
H -0.736 -2.007 0.235
H -0.317 -0.824 -1.554
H 1.355 -0.268 -1.508
H 0.123 1.880 0.468
H -0.366 3.120 -0.668